Conformers (computed, gas phase, atoms numbered as in the SMILES, hydrogens last, from a machine-learned potential, ±0.4 kJ/mol):

C=C(c1ccncc1)N(C)C[N+](=O)[O-]

conformer	shape	energy above the lowest (kJ/mol)
1	C1-C2-C3-C4 129°; C1-C2-N9-C10 -4°; C2-N9-C11-N12 -77°; N9-C11-N12-O13 11°	0.00
2	C1-C2-C3-C4 45°; C1-C2-N9-C10 -137°; C2-N9-C11-N12 -76°; N9-C11-N12-O13 -11°	4.19
3	C1-C2-C3-C4 -132°; C1-C2-N9-C10 8°; C2-N9-C11-N12 -123°; N9-C11-N12-O13 -177°	6.96

C=C(c1ccnnc1C#CN)N(C)c1ncccc1N(C)C

conformer	shape	energy above the lowest (kJ/mol)
1	C1-C2-C3-C4 46°; C1-C2-N12-C13 51°; C2-N12-C14-N15 -142°; C18-C19-N20-C21 18°	0.00
2	C1-C2-C3-C4 132°; C1-C2-N12-C13 -15°; C2-N12-C14-N15 141°; C18-C19-N20-C21 116°	0.71
3	C1-C2-C3-C4 45°; C1-C2-N12-C13 52°; C2-N12-C14-N15 -143°; C18-C19-N20-C21 -112°	4.81
4	C1-C2-C3-C4 73°; C1-C2-N12-C13 9°; C2-N12-C14-N15 23°; C18-C19-N20-C21 10°	9.47
5	C1-C2-C3-C4 136°; C1-C2-N12-C13 120°; C2-N12-C14-N15 115°; C18-C19-N20-C21 107°	19.87

C=C(c1cnc2ccccc2n1)C(C)(C)C

conformer	shape	energy above the lowest (kJ/mol)
1	C1-C2-C3-C4 40°; C1-C2-C13-C14 104°	0.00
2	C1-C2-C3-C4 -133°; C1-C2-C13-C14 -143°	12.01

C=C(c1cnccc1SC)C(C)(C)CC

conformer	shape	energy above the lowest (kJ/mol)
1	C1-C2-C3-C4 103°; C7-C8-S9-C10 7°; C1-C2-C11-C12 9°; C2-C11-C14-C15 61°	0.00
2	C1-C2-C3-C4 -102°; C7-C8-S9-C10 -7°; C1-C2-C11-C12 118°; C2-C11-C14-C15 -175°	5.15
3	C1-C2-C3-C4 104°; C7-C8-S9-C10 6°; C1-C2-C11-C12 108°; C2-C11-C14-C15 -70°	7.22
4	C1-C2-C3-C4 84°; C7-C8-S9-C10 -104°; C1-C2-C11-C12 155°; C2-C11-C14-C15 63°	14.72

C=C(c1cncnc1)[C@@H](O)[C@@H]1CC[C@H]([C@@H](C)CC(N)=O)C1

conformer	shape	energy above the lowest (kJ/mol)
1	C1-C2-C3-C4 126°; C1-C2-C9-O10 -30°; C2-C9-O10-H28 -54°; C2-C9-C11-C12 170°; C13-C14-C15-C16 54°	0.00
2	C1-C2-C3-C4 48°; C1-C2-C9-O10 114°; C2-C9-O10-H28 173°; C2-C9-C11-C12 173°; C13-C14-C15-C16 59°	3.60
3	C1-C2-C3-C4 45°; C1-C2-C9-O10 114°; C2-C9-O10-H28 175°; C2-C9-C11-C12 176°; C13-C14-C15-C16 60°	6.78
4	C1-C2-C3-C4 151°; C1-C2-C9-O10 146°; C2-C9-O10-H28 -58°; C2-C9-C11-C12 177°; C13-C14-C15-C16 61°	12.18
5	C1-C2-C3-C4 134°; C1-C2-C9-O10 -11°; C2-C9-O10-H28 -57°; C2-C9-C11-C12 -62°; C13-C14-C15-C16 65°	12.43

C=C(c1cncnc1)[C@@H](O)[C@@H]1CC[C@H]([C@H](C)CC(N)=O)C1

conformer	shape	energy above the lowest (kJ/mol)
1	C1-C2-C3-C4 138°; C1-C2-C9-O10 -26°; C2-C9-O10-H28 -49°; C2-C9-C11-C12 56°; C13-C14-C15-C16 173°	0.00
2	C1-C2-C3-C4 -132°; C1-C2-C9-O10 111°; C2-C9-O10-H28 171°; C2-C9-C11-C12 173°; C13-C14-C15-C16 -61°	2.67
3	C1-C2-C3-C4 -140°; C1-C2-C9-O10 110°; C2-C9-O10-H28 -60°; C2-C9-C11-C12 173°; C13-C14-C15-C16 -68°	3.97
4	C1-C2-C3-C4 -44°; C1-C2-C9-O10 -25°; C2-C9-O10-H28 -54°; C2-C9-C11-C12 177°; C13-C14-C15-C16 -177°	6.74
5	C1-C2-C3-C4 135°; C1-C2-C9-O10 -10°; C2-C9-O10-H28 -60°; C2-C9-C11-C12 -63°; C13-C14-C15-C16 -179°	7.70